Relaxed molecules, computed positions (Å). Atoms in no particular order

atom x y z
O1 -0.100 -2.325 0.797
O2 -1.793 -0.881 -0.858
C3 0.050 -1.103 1.469
S4 -1.353 0.418 -0.275
H5 -0.390 2.362 -1.225
H6 -0.858 -2.223 0.201
H7 -0.063 0.882 -2.196
H8 0.906 -1.200 2.136
H9 1.306 -1.360 -0.614
N10 1.274 -0.349 -0.562
H11 -0.829 -0.843 2.065
N12 1.053 2.230 1.689
C13 0.750 1.251 1.151
H14 -1.689 1.651 -2.222
C15 -0.804 1.439 -1.628
C16 0.340 0.035 0.460
H17 2.198 0.018 -0.389

Bonds of each atom but hydrogen, with their lengths:
O1: C3 1.403, H6 0.970
O2: S4 1.490
C3: O1 1.403, H8 1.090, H11 1.093, C16 1.548
S4: O2 1.490, C15 1.782, C16 1.885
N10: H9 1.013, C16 1.437, H17 1.009
N12: C13 1.157
C13: N12 1.157, C16 1.457
C15: S4 1.782, H5 1.089, H7 1.087, H14 1.087
C16: C3 1.548, S4 1.885, N10 1.437, C13 1.457

Double bond: O2=S4
Triple bond: N12#C13

SMILES: C[S@@](=O)[C@@](N)(C#N)CO

Atoms in the order of the SMILES: C15, S4, O2, C16, N10, C13, N12, C3, O1


atom x y z
C1 0.120 -0.084 -0.768
N2 -1.540 0.767 1.801
H3 0.402 1.487 -2.323
H4 -1.257 0.733 -2.297
H5 -2.437 0.511 -0.140
C6 1.553 -0.303 -0.591
C7 -0.350 0.960 -1.756
H8 2.208 0.440 -1.035
C9 -0.454 1.243 -0.297
H10 -0.524 -0.933 -0.614
C11 2.193 -1.290 0.043
O12 2.245 -3.326 1.041
H13 -1.143 -0.165 1.818
N14 1.535 -2.375 0.739
C15 -1.770 1.179 0.420
H16 -2.234 2.166 0.429
H17 3.263 -1.387 0.087
O18 0.340 -2.290 1.003
H19 0.262 1.938 0.121
H20 -2.410 0.730 2.315

Bonds of each atom but hydrogen, with their lengths:
C1: C6 1.460, C7 1.512, C9 1.521, H10 1.077
N2: H13 1.013, C15 1.459, H20 1.011
C6: C1 1.460, H8 1.085, C11 1.336
C7: C1 1.512, H3 1.079, H4 1.080, C9 1.490
C9: C1 1.521, C7 1.490, C15 1.500, H19 1.082
C11: C6 1.336, N14 1.447, H17 1.075
O12: N14 1.225
N14: C11 1.447, O12 1.225, O18 1.227
C15: N2 1.459, H5 1.098, C9 1.500, H16 1.091
O18: N14 1.227

Double bonds: C6=C11, O12=N14

SMILES: NC[C@@H]1C[C@H]1/C=C\[N+](=O)[O-]

Atoms in the order of the SMILES: N2, C15, C9, C7, C1, C6, C11, N14, O12, O18


atom x y z
C1 0.268 0.262 0.968
H2 -1.373 0.550 -0.476
H3 -0.219 -2.224 0.050
C4 1.107 1.405 0.463
C5 -0.736 -0.207 -0.034
H6 -0.218 0.623 1.879
H7 -1.405 -2.490 -2.207
H8 -2.567 -2.690 -0.908
C9 -1.887 -1.976 -1.376
N10 2.157 1.708 1.384
H11 0.933 -0.544 1.280
N12 3.517 3.531 0.714
O13 0.928 2.012 -0.561
N14 2.848 2.674 0.992
H15 -2.477 -1.154 -1.776
C16 -0.875 -1.482 -0.393

Bonds of each atom but hydrogen, with their lengths:
C1: C4 1.505, C5 1.494, H6 1.094, H11 1.091
C4: C1 1.505, N10 1.429, O13 1.204
C5: C1 1.494, H2 1.084, C16 1.332
C9: H7 1.090, H8 1.091, H15 1.088, C16 1.495
N10: C4 1.429, N14 1.251
N12: N14 1.122
O13: C4 1.204
N14: N10 1.251, N12 1.122
C16: H3 1.085, C5 1.332, C9 1.495

Double bonds: C4=O13, C5=C16, N10=N14, N12=N14

SMILES: C/C=C/CC(=O)N=[N+]=[N-]

Atoms in the order of the SMILES: C9, C16, C5, C1, C4, O13, N10, N14, N12


atom x y z
C1 1.088 -0.516 -0.442
H2 1.856 -0.315 0.302
C3 -0.244 -0.057 0.063
N4 -2.117 -1.620 0.220
O5 0.314 2.176 0.434
N6 -1.244 -0.902 0.144
H7 1.353 0.024 -1.349
C8 -0.525 1.298 0.469
H9 -1.555 1.492 0.815
H10 1.074 -1.582 -0.657

Bonds of each atom but hydrogen, with their lengths:
C1: H2 1.088, C3 1.497, H7 1.088, H10 1.088
C3: C1 1.497, N6 1.312, C8 1.442
N4: N6 1.133
O5: C8 1.215
N6: C3 1.312, N4 1.133
C8: C3 1.442, O5 1.215, H9 1.104

Double bonds: C3=N6, N4=N6, O5=C8

SMILES: CC(C=O)=[N+]=[N-]

Atoms in the order of the SMILES: C1, C3, C8, O5, N6, N4